# Isomers of C5H5NOS, computed (gas phase, 298.15 K, from a machine-learned potential, ±0.4 kcal/mol)

isomer	enthalpy above the lowest of these (kcal/mol)
c1nsc2c1OCC2	0.0
c1noc2c1CCS2	18.6